Computed reaction enthalpies from bond strengths (isolated molecules, 298.15 K, bond dissociation enthalpies in kJ/mol, ±2 kJ/mol):

C=C(C)CP(=O)(O)O + F → O=P(O)(O)CF + C=CC: ΔH 97.2 kJ/mol
  broken: C-C in C=C(C)CP(=O)(O)O 416.8, F-H in F 570.3
  formed: C-F in O=P(O)(O)CF 439.5, C-H in C=CC 450.4

C=CCP(=O)(O)O + Cl → C=CCl + CP(=O)(O)O: ΔH 23.2 kJ/mol
  broken: C-C in C=CCP(=O)(O)O 422.7, Cl-H in Cl 431.1
  formed: C-Cl in C=CCl 396.0, C-H in CP(=O)(O)O 434.6